Computed geometry and vibrations (isolated molecules, Å, at the energy minimum):

ClCc1ccn[nH]1, C4H5ClN2

Vibrational wavenumbers, cm⁻¹: 28, 132, 295, 351, 538, 636, 679, 726, 753, 803, 892, 921, 936, 1041, 1056, 1131, 1179, 1243, 1295, 1318, 1373, 1457, 1491, 1505, 1616, 3098, 3166, 3258, 3276, 3672
Zero-point energy: 238.4 kJ/mol
Entropy at 298.15 K (vibrations below 60 cm^-1 counted as 60): 338.6 J/(mol K)
Rotational constants (GHz): 6.406, 1.285, 1.150

12
ClCc1ccn[nH]1
C 0.188 -1.330 -1.052
H -0.321 -2.225 -0.704
C 0.028 -0.196 -0.115
Cl -0.506 -0.965 -2.666
N -1.178 0.327 0.207
H 2.022 0.366 0.620
H -2.067 0.095 -0.197
C 0.198 1.444 1.350
C 0.957 0.509 0.618
H 0.538 2.188 2.048
N -1.100 1.336 1.089
H 1.240 -1.550 -1.198

Clc1cc(Oc2ccccc2)n[nH]1, C9H7ClN2O

Vibrational wavenumbers, cm⁻¹: 18, 38, 68, 188, 198, 278, 323, 356, 419, 434, 452, 494, 512, 600, 620, 658, 692, 701, 750, 778, 796, 840, 866, 914, 982, 994, 1000, 1008, 1019, 1045, 1098, 1131, 1171, 1184, 1191, 1256, 1285, 1322, 1352, 1425, 1484, 1496, 1506, 1530, 1587, 1642, 1652, 3186, 3194, 3206, 3212, 3216, 3291, 3688
Zero-point energy: 384.9 kJ/mol
Entropy at 298.15 K (vibrations below 60 cm^-1 counted as 60): 430.4 J/(mol K)
Rotational constants (GHz): 1.835, 0.337, 0.307

20
Clc1cc(Oc2ccccc2)n[nH]1
Cl -2.895 -3.279 2.024
C 1.118 0.309 0.387
H 0.738 -0.015 1.344
C -2.471 -1.739 1.438
C -1.700 0.044 0.459
C 0.728 1.237 -1.812
O -1.104 0.928 -0.376
C 0.252 0.797 -0.584
H 2.462 1.521 -3.030
H 0.026 1.617 -2.540
C 2.480 0.252 0.107
C 2.091 1.181 -2.074
N -2.574 0.498 1.338
H -0.949 -1.993 -0.134
N -3.044 -0.624 1.928
H -3.740 -0.560 2.647
C -1.578 -1.363 0.466
C 2.972 0.683 -1.119
H 3.157 -0.128 0.859
H 4.030 0.635 -1.327

Clc1cc[nH]n1, C3H3ClN2

Vibrational wavenumbers, cm⁻¹: 256, 316, 498, 505, 657, 683, 764, 866, 941, 968, 1060, 1098, 1210, 1264, 1389, 1435, 1498, 1555, 3271, 3294, 3692
Zero-point energy: 162.8 kJ/mol
Entropy at 298.15 K (vibrations below 60 cm^-1 counted as 60): 302.6 J/(mol K)
Rotational constants (GHz): 9.471, 2.132, 1.740

9
Clc1cc[nH]n1
Cl 0.369 1.430 2.428
C -0.444 -0.619 -0.740
C 0.243 0.608 0.937
H 1.341 -0.165 -1.789
C -0.829 -0.199 0.512
N 1.213 0.693 0.042
H -0.927 -1.252 -1.461
N 0.767 -0.067 -0.974
H -1.733 -0.429 1.044

Clc1ccc(-c2cc(-c3ccccc3)n[nH]2)cc1, C15H11ClN2

Vibrational wavenumbers, cm⁻¹: 9, 33, 46, 68, 100, 140, 190, 210, 264, 300, 365, 377, 406, 412, 414, 475, 500, 517, 540, 549, 626, 639, 692, 697, 700, 706, 729, 754, 779, 812, 840, 849, 858, 934, 964, 965, 983, 983, 990, 1006, 1018, 1035, 1047, 1066, 1101, 1112, 1123, 1126, 1172, 1197, 1199, 1203, 1248, 1288, 1310, 1321, 1331, 1355, 1419, 1427, 1465, 1487, 1498, 1525, 1558, 1606, 1619, 1634, 1658, 1660, 3180, 3184, 3187, 3194, 3196, 3206, 3212, 3214, 3216, 3267, 3674
Zero-point energy: 585.9 kJ/mol
Entropy at 298.15 K (vibrations below 60 cm^-1 counted as 60): 505.3 J/(mol K)
Rotational constants (GHz): 1.715, 0.125, 0.117

29
Clc1ccc(-c2cc(-c3ccccc3)n[nH]2)cc1
H -0.127 3.508 1.735
C -0.898 -0.687 -0.092
C 2.495 2.057 0.168
C 1.836 4.369 1.554
N -1.080 1.369 0.816
C 0.877 3.385 1.355
C -3.114 -3.416 -1.440
C -0.951 -4.352 -0.903
C 3.453 3.043 0.369
C -2.249 -4.500 -1.377
H 1.249 -0.548 -0.525
H -0.295 -5.208 -0.856
Cl -2.794 -6.056 -1.897
H -2.679 0.127 0.717
H -4.115 -3.549 -1.823
H 3.872 4.970 1.220
C -1.372 -1.996 -0.536
C 1.198 2.216 0.659
C 0.354 -0.109 -0.122
H 4.453 2.906 -0.018
H 2.758 1.162 -0.378
H -3.333 -1.319 -1.109
H 1.575 5.267 2.096
C -2.670 -2.168 -1.024
C 3.127 4.202 1.063
H 0.479 -2.984 -0.089
C 0.188 1.173 0.451
C -0.522 -3.102 -0.481
N -1.714 0.239 0.467